Computed bond dissociation enthalpies of CBCC(=O)O (isolated molecules, 298.15 K, from a machine-learned potential, ±0.4 kcal/mol)

| bond | radicals formed | bond dissociation enthalpy (kcal/mol) |
| --- | --- | --- |
| C-O | CBC[C]=O + [OH] | 109.3 |
| O-H | CBCC([O])=O + [H] | 108.9 |
| C-B | [CH3] + [BH]CC(=O)O | 106.5 |
| B-H | C[B]CC(=O)O + [H] | 104.2 |
| C-B | [BH]C + [CH2]C(=O)O | 101.1 |
| C-H | [CH2]BCC(=O)O + [H] | 95.4 |
| C-H | CB[CH]C(=O)O + [H] | 94.5 |
| C-C | [CH2]BC + O=[C]O | 87.3 |